# Reaction enthalpies from bond strengths, computed (isolated molecules, 298.15 K, bond dissociation enthalpies in kcal/mol, from a machine-learned potential, ±0.4 kcal/mol)

C=CCCC(F)Cl + hydrogen ([H][H]) -> hydrogen chloride (Cl) + C=CCCCF: ΔH -12.3 kcal/mol
  broken: Cl-C in C=CCCC(F)Cl 86.4, H-H in hydrogen ([H][H]) 104.1
  formed: Cl-H in hydrogen chloride (Cl) 103.0, C-H in C=CCCCF 99.8

C=CCCC(O)F + water (O) -> hydrogen peroxide (OO) + C=CCCCF: ΔH 73.5 kcal/mol
  broken: O-C in C=CCCC(O)F 104.8, O-H in water (O) 118.6
  formed: O-O in hydrogen peroxide (OO) 50.1, C-H in C=CCCCF 99.8